## Electron affinities of radicals, computed (gas phase, 298.15 K, ±0.02 eV)

{"radical": "[C]#Cc1cc(Cc2ccccc2)ccc1CC", "anion": "[C-]#Cc1cc(Cc2ccccc2)ccc1CC", "electron_affinity_ev": 3.250}
{"radical": "CC(C)C1C[C](CN)C(=O)O1", "anion": "CC(C)C1C[C-](CN)C(=O)O1", "electron_affinity_ev": 1.763}
{"radical": "CC(C)C1CC(C[NH])C(=O)O1", "anion": "CC(C)C1CC(C[NH-])C(=O)O1", "electron_affinity_ev": 1.309}
{"radical": "COC(=O)[C]1CC(F)CO1", "anion": "COC(=O)[C-]1CC(F)CO1", "electron_affinity_ev": 1.224}
{"radical": "CP(C)[N]C(=O)Nc1ccccc1", "anion": "CP(C)[N-]C(=O)Nc1ccccc1", "electron_affinity_ev": 2.544}
{"radical": "CP(C)NC(=O)[N]c1ccccc1", "anion": "CP(C)NC(=O)[N-]c1ccccc1", "electron_affinity_ev": 2.756}
{"radical": "[O]CC1CCC(c2ccccc2)CC1", "anion": "[O-]CC1CCC(c2ccccc2)CC1", "electron_affinity_ev": 2.065}